Enthalpies of isomers (calculated, gas phase, 298.15 K)

**C8H15BFO3PS (±1 kJ/mol)**

| isomer | ΔH relative to the lowest isomer listed (kJ/mol) |
| --- | --- |
| CP(C)[C@]1(B(O)O)C[C@H](F)C[C@@H](C=O)S1 | 0 |
| CP(C)[C@]1(B(O)O)C[C@@H](F)C[C@H](C=O)S1 | 2 |
| CP(C)[C@]1(B(O)O)C[C@@H](F)C[C@@H](C=O)S1 | 9 |
| CP(C)[C@]1(B(O)O)C[C@H](F)C[C@H](C=O)S1 | 10 |

**C15H24N2O2S (±4 kJ/mol)**

| isomer | ΔH relative to the lowest isomer listed (kJ/mol) |
| --- | --- |
| NC[C@]12C[C@H](C(=O)N[C@H]3C[C@@H]4CCS[C@H]4C3)C[C@H]1CO2 | 0 |
| CC(C)(C)c1nccnc1O[C@]1(S)CCCCCOC1 | 37 |
| CC(C)(C)/C(=C/c1cc[nH]n1)[C@H]1CCC[C@@H]1S(C)(=O)=O | 51 |
| CC(C)c1cc(S[C@]2(NO)CCC[C@@H](CO)C2)ccn1 | 80 |
| CCON[C@H]1CCC[C@@H]1O[C@]1(S)CCc2cc[nH]c2C1 | 151 |
| O/N=C/N1CC[C@H](/C=C/[C@@H]2SC[C@@H]3CCCCC[C@H]32)O1 | 329 |

**C6H8O3 (±0.8 kJ/mol)**

| isomer | ΔH relative to the lowest isomer listed (kJ/mol) |
| --- | --- |
| CC(=O)O/C=C(\C)C=O | 0 |
| CC(=O)O/C=C(/C)C=O | 10 |

**C12H19BrN2O5 (±1.3 kJ/mol)**

| isomer | ΔH relative to the lowest isomer listed (kJ/mol) |
| --- | --- |
| CNC(=O)[C@H]1C[C@](CCO)(C(N)=O)[C@@H](C(=O)OC)[C@@H]1Br | 0 |
| CNC(=O)[C@H]1C[C@](CCO)(C(N)=O)[C@H](C(=O)OC)[C@@H]1Br | 10 |
| CNC(=O)[C@H]1C[C@@](CCO)(C(N)=O)[C@H](C(=O)OC)[C@H]1Br | 10 |
| CNC(=O)[C@H]1C[C@@](CCO)(C(N)=O)[C@@H](C(=O)OC)[C@H]1Br | 13 |